Calculated isomers (isolated molecules, 298.15 K)

C9H7BrN2 (±0.2 kcal/mol)

{"isomer": "N#Cc1ccc([C@@H]2N[C@H]2Br)cc1", "relative_enthalpy_kcal_per_mol": 0.0}
{"isomer": "N#Cc1ccc([C@@H]2N[C@@H]2Br)cc1", "relative_enthalpy_kcal_per_mol": 3.1}

C7H8O4 (±0.5 kcal/mol)

{"isomer": "CC(=O)Oc1ccc(CO)o1", "relative_enthalpy_kcal_per_mol": 0.0}
{"isomer": "CC(=O)Oc1cc(CO)co1", "relative_enthalpy_kcal_per_mol": 1.5}
{"isomer": "CC(=O)Oc1cocc1CO", "relative_enthalpy_kcal_per_mol": 2.2}
{"isomer": "COc1cc(OC(C)=O)co1", "relative_enthalpy_kcal_per_mol": 8.9}
{"isomer": "COC(=O)c1cocc1OC", "relative_enthalpy_kcal_per_mol": 12.1}
{"isomer": "COc1cocc1OC(C)=O", "relative_enthalpy_kcal_per_mol": 14.8}

C7H11N5O (±0.6 kcal/mol)

{"isomer": "CC(=O)NCc1ccnc(NN)n1", "relative_enthalpy_kcal_per_mol": 0.0}
{"isomer": "O=C(NC1CCCC1)c1nn[nH]n1", "relative_enthalpy_kcal_per_mol": 17.3}
{"isomer": "CN/C(=N\\OC)c1cnncc1N", "relative_enthalpy_kcal_per_mol": 60.7}

C6H9NO3 (±0.2 kcal/mol)

{"isomer": "CC(=O)C/N=C/CC(=O)O", "relative_enthalpy_kcal_per_mol": 0.0}
{"isomer": "CC(=O)C/N=C\\CC(=O)O", "relative_enthalpy_kcal_per_mol": 2.7}